Reaction enthalpies from bond strengths, computed (isolated molecules, 298.15 K, bond dissociation enthalpies in kcal/mol, ±0.5 kcal/mol)

CN(C)CN=C=O + O → O=C=NCO + CNC
Broken: C-N in CN(C)CN=C=O 76.7, O-H in O 118.6
Formed: C-O in O=C=NCO 89.6, N-H in CNC 93.8
ΔH = 195.3 - 183.4 = 11.9 kcal/mol

N#CCN=C=O + CCl → C + N#CC(Cl)N=C=O
Broken: H-C in N#CCN=C=O 85.8, C-Cl in CCl 83.6
Formed: H-C in C 104.7, C-Cl in N#CC(Cl)N=C=O 63.9
ΔH = 169.4 - 168.6 = 0.8 kcal/mol

NCN=C=O + Cl → O=C=NCCl + N
Broken: C-N in NCN=C=O 82.6, Cl-H in Cl 103.0
Formed: C-Cl in O=C=NCCl 76.3, N-H in N 107.2
ΔH = 185.6 - 183.5 = 2.1 kcal/mol